# Proton affinities, computed (gas phase, 298.15 K, machine-learned potential, ±2 kJ/mol)

## CCC1CC(C(C)(C)C)CO1

| ion formed | atom | proton affinity (kJ/mol) |
| --- | --- | --- |
| CCC1CC(C(C)(C)C)C[OH+]1 | O | 857 |

## [SiH3]c1ccccn1

| ion formed | atom | proton affinity (kJ/mol) |
| --- | --- | --- |
| [SiH3]c1cccc[nH+]1 | N | 942 |

## NC(C(=O)NCCO)C(F)(F)F

| ion formed | atom | proton affinity (kJ/mol) |
| --- | --- | --- |
| NC(C(=[OH+])NCCO)C(F)(F)F | O | 916 |
| [NH3+]C(C(=O)NCCO)C(F)(F)F | N | 901 |

## COC(=O)C(CF)C(=O)NCCN

| ion formed | atom | proton affinity (kJ/mol) |
| --- | --- | --- |
| COC(=O)C(CF)C(=O)NCC[NH3+] | N | 980 |

## C#Cc1ccnc(Cc2ccccc2)c1

| ion formed | atom | proton affinity (kJ/mol) |
| --- | --- | --- |
| C#Cc1cc[nH+]c(Cc2ccccc2)c1 | N | 968 |

## N#Cc1cccc(OCCN)c1

| ion formed | atom | proton affinity (kJ/mol) |
| --- | --- | --- |
| N#Cc1cccc(OCC[NH3+])c1 | N | 899 |
| [NH+]#Cc1cccc(OCCN)c1 | N | 824 |

## OCCC1=CC2CCC1C2

| ion formed | atom | proton affinity (kJ/mol) |
| --- | --- | --- |
| [OH2+]CCC1=CC2CCC1C2 | O | 825 |